**Reaction thermochemistry, computed (gas phase, 298.15 K, machine-learned potential, ±0.8 kcal/mol)**

reaction: type | heat of reaction (kcal/mol)
- CC(C)(C)N1CCC(Cl)CC1=O → CC(C)(C)N1CC=CCC1=O + Cl: loss of hydrogen chloride | 14.8
- CC(C)(C)N1CCC(S)CC1=O + ClCl → CC(C)(C)N1CC(Cl)C(S)CC1=O + Cl: chlorination of a saturated carbon | -30.0
- CC(C)(C)N1CCC(c2ccccc2)CC1=O + C → CC + CC(C)N1CCC(c2ccccc2)CC1=O: exchange of groups with methane | 0.5
- CC(C)C1CCN(C#N)C(=O)C1 + ClCl → CC(C)(Cl)C1CCN(C#N)C(=O)C1 + Cl: chlorination of a saturated carbon | -32.7
- CC(C)C1CCN(C(=O)O)C(=O)C1 + ClCl → CC(CCl)C1CCN(C(=O)O)C(=O)C1 + Cl: chlorination of a saturated carbon | -28.4
- CC(C)C1CCN(C(C)C)C(=O)C1 + ClCl → CC(C)C1CCN(C(C)CCl)C(=O)C1 + Cl: chlorination of a saturated carbon | -28.5
- CC(C)C1CCN(C(F)(F)F)C(=O)C1 + ClCl → CC(C)(Cl)C1CCN(C(F)(F)F)C(=O)C1 + Cl: chlorination of a saturated carbon | -32.9
- CC(C)C1CCN(C(N)=O)C(=O)C1 + O → CC(C)C1CCN(C(=O)O)C(=O)C1 + N: hydrolysis of the C(=O)-N bond | 1.7